Computed vibrations of C[Si](C)(C)c1c(OC(=O)c2snnc2Br)nnn1C(F)(F)F, C9H9BrF3N5O2SSi (gas phase, harmonic)

Frequencies (harmonic, cm-1): 10, 25, 30, 38, 63, 67, 75, 108, 116, 134, 139, 153, 158, 163, 174, 185, 198, 207, 232, 243, 248, 265, 316, 334, 350, 385, 422, 434, 447, 453, 520, 538, 595, 616, 632, 645, 668, 689, 693, 706, 710, 718, 734, 761, 778, 787, 796, 843, 864, 870, 875, 876, 953, 1028, 1072, 1115, 1150, 1210, 1225, 1243, 1255, 1274, 1286, 1294, 1296, 1303, 1318, 1399, 1449, 1456, 1462, 1463, 1470, 1475, 1482, 1506, 1562, 1817, 3033, 3034, 3036, 3110, 3112, 3115, 3128, 3134, 3143
Zero-point energy: 505.4 kJ/mol
Entropy at 298.15 K (vibrations below 60 cm^-1 counted as 60): 675.7 J/(mol K)
Rotational constants (GHz): 0.394, 0.102, 0.095